Computed conformers (gas phase, atoms numbered as in the SMILES, hydrogens last, from a machine-learned potential, ±0.004 eV)

CS/C=C\c1cccc(N)c1:

conformer: shape | ΔE (eV)
- 1: C1-S2-C3-C4 -166°; C3-C4-C5-C6 157°; C8-C9-N10-H20 -27° | 0.000
- 2: C1-S2-C3-C4 -168°; C3-C4-C5-C6 -22°; C8-C9-N10-H20 157° | 0.015
- 3: C1-S2-C3-C4 -170°; C3-C4-C5-C6 -21°; C8-C9-N10-H20 -156° | 0.016
- 4: C1-S2-C3-C4 -38°; C3-C4-C5-C6 149°; C8-C9-N10-H20 157° | 0.082

CS/C=C/c1cccc([SiH3])c1:

- 1: C1-S2-C3-C4 -148°; C3-C4-C5-C6 16° | 0.000
- 2: C1-S2-C3-C4 -150°; C3-C4-C5-C6 12° | 0.000
- 3: C1-S2-C3-C4 150°; C3-C4-C5-C6 163° | 0.001
- 4: C1-S2-C3-C4 172°; C3-C4-C5-C6 9° | 0.015
- 5: C1-S2-C3-C4 172°; C3-C4-C5-C6 -162° | 0.020

CS/C=C/c1ccccc1:

- 1: C1-S2-C3-C4 -145°; C3-C4-C5-C6 -161° | 0.000
- 2: C1-S2-C3-C4 -153°; C3-C4-C5-C6 -1° | 0.006